Effects of one substituent (calculated, isolated molecules, 298.15 K, from a machine-learned potential, ±2 kJ/mol)

Bond dissociation enthalpy:

substituent: molecule | product | bond dissociation enthalpy (kJ/mol)
formyl: O=CCC(O)c1ccccc1 | [CH2]C=O + O[CH]c1ccccc1 | 292
H: CC(O)c1ccccc1 | [CH3] + O[CH]c1ccccc1 | 317
hydroxy: OCC(O)c1ccccc1 | [CH2]O + O[CH]c1ccccc1 | 310
carboxymethyl: O=C(O)CCC(O)c1ccccc1 | [CH2]CC(=O)O + O[CH]c1ccccc1 | 320
methoxymethyl: COCCC(O)c1ccccc1 | [CH2]COC + O[CH]c1ccccc1 | 325

Diels-Alder reaction with 1,3-butadiene with C=CC=C:

substituent: molecule | product | reaction enthalpy (kJ/mol)
cyclopropyl: vinylcyclopropane, C=CC1CC1 | C1=CCC(C2CC2)CC1 | -168
cyano: acrylonitrile, C=CC#N | N#CC1CC=CCC1 | -168
hydroxy: vinyl alcohol, C=CO | OC1CC=CCC1 | -156
4-methylphenyl: C=Cc1ccc(C)cc1 | Cc1ccc(C2CC=CCC2)cc1 | -156
phenyl: styrene, C=Cc1ccccc1 | C1=CCC(c2ccccc2)CC1 | -157

Proton affinity:

substituent: molecule | product | proton affinity (kJ/mol)
formyl: O=CC(O)C(=O)OCF | O=CC([OH2+])C(=O)OCF | 779
methylsulfonyl: CS(=O)(=O)C(O)C(=O)OCF | CS(=O)(=O)C([OH2+])C(=O)OCF | 762
acetyl: CC(=O)C(O)C(=O)OCF | CC(=O)C([OH2+])C(=O)OCF | 805
methoxycarbonyl: COC(=O)C(O)C(=O)OCF | COC(=O)C([OH2+])C(=O)OCF | 805
carboxy: O=C(O)C(O)C(=O)OCF | O=C(O)C([OH2+])C(=O)OCF | 784